# Conformers, calculated (gas phase, atoms numbered as in the SMILES, hydrogens last, ±0.4 kJ/mol)

## N#Cc1cnncc1CS[C@H]1CCC[C@@H]2COC[C@H]2C1

conformer	shape	relative energy (kJ/mol)
1	C7-C8-C9-S10 73°; C8-C9-S10-C11 71°; C9-S10-C11-C12 74°	0.0
2	C7-C8-C9-S10 -72°; C8-C9-S10-C11 -68°; C9-S10-C11-C12 162°	0.7
3	C7-C8-C9-S10 -70°; C8-C9-S10-C11 -74°; C9-S10-C11-C12 164°	3.3
4	C7-C8-C9-S10 -65°; C8-C9-S10-C11 -69°; C9-S10-C11-C12 165°	3.4
5	C7-C8-C9-S10 -101°; C8-C9-S10-C11 66°; C9-S10-C11-C12 70°	3.9

## N#Cc1cnncc1CS[C@H]1CCC[C@@H]2COC[C@@H]2C1

conformer	shape	relative energy (kJ/mol)
1	C7-C8-C9-S10 71°; C8-C9-S10-C11 72°; C9-S10-C11-C12 74°	0.0
2	C7-C8-C9-S10 -62°; C8-C9-S10-C11 -68°; C9-S10-C11-C12 166°	0.4
3	C7-C8-C9-S10 -95°; C8-C9-S10-C11 -163°; C9-S10-C11-C12 74°	4.5
4	C7-C8-C9-S10 -100°; C8-C9-S10-C11 65°; C9-S10-C11-C12 64°	10.2

## N#Cc1cnncc1/N=N/[C@]1(F)C[C@@H](S)[C@H]1C(F)F

conformer	shape	relative energy (kJ/mol)
1	C7-C8-N9-N10 -146°; N9-N10-C11-F12 -2°; C13-C14-S15-H25 48°; C14-C16-C17-F18 172°	0.0
2	C7-C8-N9-N10 -24°; N9-N10-C11-F12 -175°; C13-C14-S15-H25 176°; C14-C16-C17-F18 177°	0.0
3	C7-C8-N9-N10 -22°; N9-N10-C11-F12 -173°; C13-C14-S15-H25 175°; C14-C16-C17-F18 -70°	2.2
4	C7-C8-N9-N10 -144°; N9-N10-C11-F12 -1°; C13-C14-S15-H25 57°; C14-C16-C17-F18 40°	2.9
5	C7-C8-N9-N10 -148°; N9-N10-C11-F12 -6°; C13-C14-S15-H25 176°; C14-C16-C17-F18 176°	3.9

## N#Cc1cnncc1/N=N/[C@]1(F)C[C@@H](S)[C@@H]1C(F)F

conformer	shape	relative energy (kJ/mol)
1	C7-C8-N9-N10 -163°; N9-N10-C11-F12 0°; C13-C14-S15-H25 53°; C14-C16-C17-F18 82°	0.0
2	C7-C8-N9-N10 146°; N9-N10-C11-F12 5°; C13-C14-S15-H25 53°; C14-C16-C17-F18 -165°	1.0
3	C7-C8-N9-N10 147°; N9-N10-C11-F12 -3°; C13-C14-S15-H25 177°; C14-C16-C17-F18 71°	4.3
4	C7-C8-N9-N10 33°; N9-N10-C11-F12 -1°; C13-C14-S15-H25 -89°; C14-C16-C17-F18 -160°	7.2
5	C7-C8-N9-N10 -35°; N9-N10-C11-F12 -14°; C13-C14-S15-H25 179°; C14-C16-C17-F18 72°	7.9

## N#Cc1cnncc1/N=N/[C@H]1C[C@]2(F)[C@H]1C[C@@H]1NC[C@H](NO)C[C@@H]12

conformer	shape	relative energy (kJ/mol)
1	C7-C8-N9-N10 -30°; N9-N10-C11-C12 20°; C19-C20-N21-O22 -65°; C20-N21-O22-H39 121°; C16 on C17 axial; N21 on C20 equatorial; C13 on C24 equatorial	0.0
2	C7-C8-N9-N10 -179°; N9-N10-C11-C12 130°; C19-C20-N21-O22 -178°; C20-N21-O22-H39 -126°; C16 on C17 axial; N21 on C20 equatorial; C13 on C24 equatorial	1.2
3	C7-C8-N9-N10 11°; N9-N10-C11-C12 128°; C19-C20-N21-O22 168°; C20-N21-O22-H39 130°; C16 on C17 axial; N21 on C20 equatorial; C13 on C24 equatorial	9.2
4	C7-C8-N9-N10 30°; N9-N10-C11-C12 127°; C19-C20-N21-O22 -175°; C20-N21-O22-H39 -127°; C16 on C17 axial; N21 on C20 equatorial; C13 on C24 equatorial	11.2
5	C7-C8-N9-N10 -143°; N9-N10-C11-C12 36°; C19-C20-N21-O22 52°; C20-N21-O22-H39 126°	11.9

## N#Cc1cnncc1O[C@H](NC(=O)O)C(N)=O

conformer	shape	relative energy (kJ/mol)
1	C7-C8-O9-C10 112°; C8-O9-C10-N11 -83°; O9-C10-N11-C12 91°; C10-N11-C12-O13 -5°; N11-C12-O14-H22 179°	0.0
2	C7-C8-O9-C10 -1°; C8-O9-C10-N11 -71°; O9-C10-N11-C12 125°; C10-N11-C12-O13 -16°; N11-C12-O14-H22 179°	0.9
3	C7-C8-O9-C10 8°; C8-O9-C10-N11 -175°; O9-C10-N11-C12 154°; C10-N11-C12-O13 1°; N11-C12-O14-H22 -179°; hydrogen bond N16-H···O13 2.11 Å	13.6
4	C7-C8-O9-C10 0°; C8-O9-C10-N11 -168°; O9-C10-N11-C12 -56°; C10-N11-C12-O13 -12°; N11-C12-O14-H22 179°; hydrogen bond N16-H···O13 2.00 Å	16.2
5	C7-C8-O9-C10 -163°; C8-O9-C10-N11 179°; O9-C10-N11-C12 154°; C10-N11-C12-O13 -2°; N11-C12-O14-H22 -179°; hydrogen bond N16-H···O13 2.17 Å	16.9